Calculated enthalpies of isomers (gas phase, 298.15 K, ±0.2 kcal/mol)

**C5H5ClF2**

isomer	enthalpy above the lowest of these (kcal/mol)
C=C(Cl)/C=C/C(F)F	0.0
C=C(Cl)/C=C\C(F)F	3.4

**C10H19F3NP**

isomer	enthalpy above the lowest of these (kcal/mol)
CP(C)[C@@]1(N)C[C@@H](F)CCC[C@@H]1C(F)F	0.0
CP(C)[C@@]1(N)C[C@@H](F)CCC[C@H]1C(F)F	0.1
CP(C)[C@@]1(N)C[C@H](F)CCC[C@H]1C(F)F	0.4
CP(C)[C@@]1(N)C[C@H](F)CCC[C@@H]1C(F)F	0.5